## Tautomeric equilibria, calculated (gas phase, 298.15 K, ±2 kJ/mol)

tautomer A,tautomer B,ΔH (A to B) (kJ/mol),ΔG (A to B) (kJ/mol)
N=c1cncn[nH]1,Nc1cncnn1,-33,-33
C#CC=C(O)Nc1cccc(SC)c1,C#CCC(=O)Nc1cccc(SC)c1,-71,-71
C#CCC(O)=Nc1cccc(SC)c1,C#CCC(=O)Nc1cccc(SC)c1,-58,-59
CS(=O)(=O)CNC=[N+]([O-])O,CS(=O)(=O)CNC[N+](=O)[O-],-47,-45
N=C(CCO)C(O)NCO,NC(CCO)C(=O)NCO,-90,-90
NC(CCO)C(O)=NCO,NC(CCO)C(=O)NCO,-56,-59
NC(=CCO)C(O)NCO,NC(CCO)C(=O)NCO,-104,-102
NC(CCO)=C(O)NCO,NC(CCO)C(=O)NCO,-99,-101
CS(=O)(=O)c1cc[nH]c(=O)n1,CS(=O)(=O)c1ccnc(O)n1,-6,-5
CS(=O)(=O)c1ccnc(=O)[nH]1,CS(=O)(=O)c1ccnc(O)n1,-19,-18
O=C(C=C1C=CNC=C1)CCO,O=C(CCO)Cc1ccncc1,-42,-43
OCC=C(O)C=C1C=CNC=C1,O=C(CCO)Cc1ccncc1,-104,-104
OCC=C(O)Cc1ccncc1,O=C(CCO)Cc1ccncc1,-39,-40
OCCC(O)=Cc1ccncc1,O=C(CCO)Cc1ccncc1,-27,-29